Bond strengths, computed (gas phase, 298.15 K, some bonds left out, ±0.5 kcal/mol)

C#Cc1ncccc1OC

{"bond": "C-H", "radicals_formed": "[C]#Cc1ncccc1OC + [H]", "bond_dissociation_enthalpy_kcal_per_mol": 131.5}
{"bond": "C-C", "radicals_formed": "[C]#C + COc1[c]nccc1", "bond_dissociation_enthalpy_kcal_per_mol": 130.6}
{"bond": "C-H", "radicals_formed": "C#Cc1nc[c]cc1OC + [H]", "bond_dissociation_enthalpy_kcal_per_mol": 112.9}
{"bond": "C-H", "radicals_formed": "C#Cc1ncc[c]c1OC + [H]", "bond_dissociation_enthalpy_kcal_per_mol": 112.3}
{"bond": "C-H", "radicals_formed": "C#Cc1n[c]ccc1OC + [H]", "bond_dissociation_enthalpy_kcal_per_mol": 108.5}
{"bond": "C-O", "radicals_formed": "C#Cc1[c]cccn1 + C[O]", "bond_dissociation_enthalpy_kcal_per_mol": 101.5}
{"bond": "C-H", "radicals_formed": "C#Cc1ncccc1O[CH2] + [H]", "bond_dissociation_enthalpy_kcal_per_mol": 98.1}
{"bond": "C-O", "radicals_formed": "C#Cc1ncccc1[O] + [CH3]", "bond_dissociation_enthalpy_kcal_per_mol": 64.7}

C#Cc1ncccc1S

{"bond": "C-C", "radicals_formed": "[C]#C + Sc1[c]nccc1", "bond_dissociation_enthalpy_kcal_per_mol": 134.0}
{"bond": "C-H", "radicals_formed": "[C]#Cc1ncccc1S + [H]", "bond_dissociation_enthalpy_kcal_per_mol": 130.9}
{"bond": "C-H", "radicals_formed": "C#Cc1nc[c]cc1S + [H]", "bond_dissociation_enthalpy_kcal_per_mol": 113.4}
{"bond": "C-H", "radicals_formed": "C#Cc1ncc[c]c1S + [H]", "bond_dissociation_enthalpy_kcal_per_mol": 112.9}
{"bond": "C-H", "radicals_formed": "C#Cc1n[c]ccc1S + [H]", "bond_dissociation_enthalpy_kcal_per_mol": 108.0}
{"bond": "C-S", "radicals_formed": "C#Cc1[c]cccn1 + [SH]", "bond_dissociation_enthalpy_kcal_per_mol": 89.7}
{"bond": "S-H", "radicals_formed": "C#Cc1ncccc1[S] + [H]", "bond_dissociation_enthalpy_kcal_per_mol": 83.4}

C=Cc1cccnc1-c1ccccc1

{"bond": "C-H", "radicals_formed": "C=Cc1c[c]cnc1-c1ccccc1 + [H]", "bond_dissociation_enthalpy_kcal_per_mol": 113.3}
{"bond": "C-C", "radicals_formed": "[CH]=C + [c]1cccnc1-c1ccccc1", "bond_dissociation_enthalpy_kcal_per_mol": 112.9}
{"bond": "C-H", "radicals_formed": "C=Cc1cccnc1-c1cc[c]cc1 + [H]", "bond_dissociation_enthalpy_kcal_per_mol": 112.8}
{"bond": "C-H", "radicals_formed": "C=Cc1cccnc1-c1c[c]ccc1 + [H]", "bond_dissociation_enthalpy_kcal_per_mol": 112.6}
{"bond": "C-H", "radicals_formed": "[CH]=Cc1cccnc1-c1ccccc1 + [H]", "bond_dissociation_enthalpy_kcal_per_mol": 112.1}
{"bond": "C-H", "radicals_formed": "C=Cc1[c]ccnc1-c1ccccc1 + [H]", "bond_dissociation_enthalpy_kcal_per_mol": 111.8}
{"bond": "C-H", "radicals_formed": "C=Cc1cccnc1-c1[c]cccc1 + [H]", "bond_dissociation_enthalpy_kcal_per_mol": 111.6}
{"bond": "C-C", "radicals_formed": "C=Cc1[c]nccc1 + [c]1ccccc1", "bond_dissociation_enthalpy_kcal_per_mol": 111.2}
{"bond": "C-H", "radicals_formed": "C=Cc1cc[c]nc1-c1ccccc1 + [H]", "bond_dissociation_enthalpy_kcal_per_mol": 107.1}
{"bond": "C-H", "radicals_formed": "C=[C]c1cccnc1-c1ccccc1 + [H]", "bond_dissociation_enthalpy_kcal_per_mol": 102.5}

C=Cc1cccnc1Br

{"bond": "C-C", "radicals_formed": "[CH]=C + Brc1[c]cccn1", "bond_dissociation_enthalpy_kcal_per_mol": 116.9}
{"bond": "C-H", "radicals_formed": "C=Cc1c[c]cnc1Br + [H]", "bond_dissociation_enthalpy_kcal_per_mol": 113.9}
{"bond": "C-H", "radicals_formed": "C=Cc1[c]ccnc1Br + [H]", "bond_dissociation_enthalpy_kcal_per_mol": 111.9}
{"bond": "C-H", "radicals_formed": "[CH]=Cc1cccnc1Br + [H]", "bond_dissociation_enthalpy_kcal_per_mol": 110.9}
{"bond": "C-H", "radicals_formed": "C=[C]c1cccnc1Br + [H]", "bond_dissociation_enthalpy_kcal_per_mol": 102.8}
{"bond": "C-Br", "radicals_formed": "C=Cc1[c]nccc1 + [Br]", "bond_dissociation_enthalpy_kcal_per_mol": 75.9}

C=Cc1cccnc1C(=O)O

{"bond": "C-C", "radicals_formed": "[CH]=C + O=C(O)c1[c]cccn1", "bond_dissociation_enthalpy_kcal_per_mol": 116.8}
{"bond": "C-H", "radicals_formed": "C=Cc1c[c]cnc1C(=O)O + [H]", "bond_dissociation_enthalpy_kcal_per_mol": 113.9}
{"bond": "O-H", "radicals_formed": "C=Cc1cccnc1C([O])=O + [H]", "bond_dissociation_enthalpy_kcal_per_mol": 112.4}
{"bond": "C-O", "radicals_formed": "C=Cc1cccnc1[C]=O + [OH]", "bond_dissociation_enthalpy_kcal_per_mol": 112.2}
{"bond": "C-H", "radicals_formed": "C=Cc1[c]ccnc1C(=O)O + [H]", "bond_dissociation_enthalpy_kcal_per_mol": 112.2}
{"bond": "C-H", "radicals_formed": "[CH]=Cc1cccnc1C(=O)O + [H]", "bond_dissociation_enthalpy_kcal_per_mol": 110.4}
{"bond": "C-H", "radicals_formed": "C=Cc1cc[c]nc1C(=O)O + [H]", "bond_dissociation_enthalpy_kcal_per_mol": 109.2}
{"bond": "C-H", "radicals_formed": "C=[C]c1cccnc1C(=O)O + [H]", "bond_dissociation_enthalpy_kcal_per_mol": 103.0}
{"bond": "C-C", "radicals_formed": "C=Cc1[c]nccc1 + O=[C]O", "bond_dissociation_enthalpy_kcal_per_mol": 99.5}

C=Cc1cccnc1C(=O)OC

{"bond": "C-C", "radicals_formed": "[CH]=C + COC(=O)c1[c]cccn1", "bond_dissociation_enthalpy_kcal_per_mol": 115.0}
{"bond": "C-H", "radicals_formed": "C=Cc1c[c]cnc1C(=O)OC + [H]", "bond_dissociation_enthalpy_kcal_per_mol": 113.2}
{"bond": "C-H", "radicals_formed": "C=Cc1[c]ccnc1C(=O)OC + [H]", "bond_dissociation_enthalpy_kcal_per_mol": 111.8}
{"bond": "C-H", "radicals_formed": "[CH]=Cc1cccnc1C(=O)OC + [H]", "bond_dissociation_enthalpy_kcal_per_mol": 110.7}
{"bond": "C-H", "radicals_formed": "C=Cc1cc[c]nc1C(=O)OC + [H]", "bond_dissociation_enthalpy_kcal_per_mol": 107.5}
{"bond": "C-H", "radicals_formed": "C=[C]c1cccnc1C(=O)OC + [H]", "bond_dissociation_enthalpy_kcal_per_mol": 102.6}
{"bond": "C-H", "radicals_formed": "[CH2]OC(=O)c1ncccc1C=C + [H]", "bond_dissociation_enthalpy_kcal_per_mol": 99.0}
{"bond": "C-O", "radicals_formed": "C=Cc1cccnc1[C]=O + C[O]", "bond_dissociation_enthalpy_kcal_per_mol": 99.0}
{"bond": "C-C", "radicals_formed": "C=Cc1[c]nccc1 + CO[C]=O", "bond_dissociation_enthalpy_kcal_per_mol": 96.2}
{"bond": "C-O", "radicals_formed": "C=Cc1cccnc1C([O])=O + [CH3]", "bond_dissociation_enthalpy_kcal_per_mol": 86.3}

C=Cc1cccnc1C(C)(C)C

{"bond": "C-H", "radicals_formed": "C=Cc1c[c]cnc1C(C)(C)C + [H]", "bond_dissociation_enthalpy_kcal_per_mol": 113.2}
{"bond": "C-H", "radicals_formed": "C=Cc1[c]ccnc1C(C)(C)C + [H]", "bond_dissociation_enthalpy_kcal_per_mol": 111.6}
{"bond": "C-H", "radicals_formed": "[CH]=Cc1cccnc1C(C)(C)C + [H]", "bond_dissociation_enthalpy_kcal_per_mol": 111.4}
{"bond": "C-C", "radicals_formed": "[CH]=C + CC(C)(C)c1[c]cccn1", "bond_dissociation_enthalpy_kcal_per_mol": 109.3}
{"bond": "C-H", "radicals_formed": "C=Cc1cc[c]nc1C(C)(C)C + [H]", "bond_dissociation_enthalpy_kcal_per_mol": 106.6}
{"bond": "C-H", "radicals_formed": "C=[C]c1cccnc1C(C)(C)C + [H]", "bond_dissociation_enthalpy_kcal_per_mol": 99.9}
{"bond": "C-H", "radicals_formed": "[CH2]C(C)(C)c1ncccc1C=C + [H]", "bond_dissociation_enthalpy_kcal_per_mol": 99.8}
{"bond": "C-C", "radicals_formed": "C=Cc1[c]nccc1 + C[C](C)C", "bond_dissociation_enthalpy_kcal_per_mol": 89.3}
{"bond": "C-C", "radicals_formed": "C=Cc1cccnc1[C](C)C + [CH3]", "bond_dissociation_enthalpy_kcal_per_mol": 74.7}

C=Cc1cccnc1C(C)C

{"bond": "C-C", "radicals_formed": "[CH]=C + CC(C)c1[c]cccn1", "bond_dissociation_enthalpy_kcal_per_mol": 114.0}
{"bond": "C-H", "radicals_formed": "C=Cc1c[c]cnc1C(C)C + [H]", "bond_dissociation_enthalpy_kcal_per_mol": 113.2}
{"bond": "C-H", "radicals_formed": "C=Cc1[c]ccnc1C(C)C + [H]", "bond_dissociation_enthalpy_kcal_per_mol": 111.5}
{"bond": "C-H", "radicals_formed": "[CH]=Cc1cccnc1C(C)C + [H]", "bond_dissociation_enthalpy_kcal_per_mol": 111.2}
{"bond": "C-H", "radicals_formed": "C=Cc1cc[c]nc1C(C)C + [H]", "bond_dissociation_enthalpy_kcal_per_mol": 107.0}
{"bond": "C-H", "radicals_formed": "[CH2]C(C)c1ncccc1C=C + [H]", "bond_dissociation_enthalpy_kcal_per_mol": 102.1}
{"bond": "C-H", "radicals_formed": "C=[C]c1cccnc1C(C)C + [H]", "bond_dissociation_enthalpy_kcal_per_mol": 101.4}
{"bond": "C-C", "radicals_formed": "C=Cc1[c]nccc1 + C[CH]C", "bond_dissociation_enthalpy_kcal_per_mol": 95.0}
{"bond": "C-H", "radicals_formed": "C=Cc1cccnc1[C](C)C + [H]", "bond_dissociation_enthalpy_kcal_per_mol": 89.0}
{"bond": "C-C", "radicals_formed": "C=Cc1cccnc1[CH]C + [CH3]", "bond_dissociation_enthalpy_kcal_per_mol": 76.6}